# Reaction thermochemistry, computed (gas phase, 298.15 K, ±1.1 kcal/mol)

reaction: type; heat of reaction (kcal/mol); ΔG (kcal/mol)
C=Cc1ccc(S(=O)(=O)Nc2cocc2OCC)c(N)c1 + O[N+](=O)[O-] (nitric acid) ⇌ C=Cc1cc(N)c(S(=O)(=O)Nc2cocc2OCC)c([N+](=O)[O-])c1 + O (water): nitration of the aromatic ring with nitric acid; -21.3; -19.1
C=Cc1ccc(S(=O)(=O)Nc2cocc2OCC)c(N)c1 + ClCl (chlorine) ⇌ C=Cc1ccc(S(=O)(=O)Nc2cocc2OCCCl)c(N)c1 + Cl (hydrogen chloride): chlorination of a saturated carbon; -26.8; -25.7
C=Cc1ccc(SC)c(C=C)c1C#CCC(Br)c1ccsn1 + ClCl (chlorine) ⇌ C=Cc1ccc(SCCl)c(C=C)c1C#CCC(Br)c1ccsn1 + Cl (hydrogen chloride): chlorination of a saturated carbon; -27.0; -26.0
C=Cc1ccc(SC)c(C=C)c1C#CCC(Br)c1ccsn1 + N (ammonia) ⇌ C=Cc1ccc(SC)c(C=C)c1C#CCC(N)c1ccsn1 + Br (hydrogen bromide): exchange of bromine for amino; 3.8; 4.1
C=Cc1ccc2[nH]c(OC(C)NN)c(OCC)c2c1 + O[N+](=O)[O-] (nitric acid) ⇌ C=Cc1cc([N+](=O)[O-])c2[nH]c(OC(C)NN)c(OCC)c2c1 + O (water): nitration of the aromatic ring with nitric acid; -34.0; -32.0
C=Cc1ccc2[nH]c(OC(C)NN)c(OCC)c2c1 + Br (hydrogen bromide) ⇌ CCOc1c(OC(C)NN)[nH]c2ccc(CCBr)cc12: addition of hydrogen bromide to the C=C bond; -15.3; -3.7